A distorted molecule: calculated forces (eV/Å, ±0.009) and positions (Å); atoms in the order of the SMILES, hydrogens last

# COC(C[S@](C)=O)(OC)[C@H]1CO1

Energy above the relaxed shape: 0.320 eV

26
forces, positions
C 0.473 -0.651 0.262 2.108 -1.435 -0.454
O -0.981 0.615 0.185 1.053 -1.305 0.458
C -1.553 -0.198 0.471 0.041 -0.403 0.055
C 1.631 0.018 -0.716 0.520 1.016 -0.183
S -0.610 -0.742 0.348 -0.647 2.084 -1.057
C 0.213 -0.046 0.047 0.324 3.560 -0.848
O 0.291 0.262 -0.346 -1.842 2.201 -0.171
O 0.186 0.076 0.681 -0.562 -0.822 -1.163
C -0.080 -0.325 -1.262 -1.212 -2.083 -1.069
C 2.520 -2.081 1.460 -1.022 -0.340 1.200
C -1.766 2.111 -0.624 -0.962 -1.347 2.335
O -0.601 -1.089 -0.594 -0.454 0.024 2.484
H -0.184 0.060 -0.486 1.762 -1.471 -1.471
H -0.114 0.171 0.002 2.611 -2.379 -0.226
H 0.474 0.421 -0.107 2.813 -0.637 -0.316
H -0.081 -0.081 -0.254 0.801 1.473 0.776
H -0.582 0.141 0.625 1.406 0.980 -0.871
H 0.259 -0.003 0.474 0.417 3.762 0.204
H 0.013 -0.119 0.108 1.281 3.481 -1.360
H -0.445 0.518 -0.424 -0.236 4.358 -1.281
H 0.185 0.089 0.951 -1.492 -2.331 -2.122
H -0.106 0.188 0.084 -2.110 -2.056 -0.459
H 0.047 0.074 -0.050 -0.548 -2.854 -0.676
H -0.939 0.617 -0.406 -1.935 0.127 0.973
H 0.524 -0.219 -0.045 -0.247 -2.135 2.345
H 1.228 0.198 -0.385 -1.946 -1.528 2.849